**Conformers, computed (gas phase, atoms numbered as in the SMILES, hydrogens last, machine-learned potential, ±0.1 kcal/mol)**

NS(=O)(=O)[C@@H]1C[C@@H](CO)N[C@@H]1CCO

conformer  shape                                                                                                                                                                                            energy above the lowest (kcal/mol)
1          H15-N1-S2-O3 26°; N1-S2-C5-C6 -179°; C6-C7-C8-O9 60°; C7-C8-O9-H23 48°; N10-C11-C12-C13 142°; hydrogen bond N1-H···O14 2.00 Å; hydrogen bond O9-H···N10 2.26 Å; hydrogen bond O14-H···O4 1.98 Å  0.00
2          H15-N1-S2-O3 -8°; N1-S2-C5-C6 50°; C6-C7-C8-O9 60°; C7-C8-O9-H23 178°; N10-C11-C12-C13 56°; hydrogen bond N10-H···O9 2.27 Å; hydrogen bond O14-H···N10 1.96 Å                                    0.64
3          H15-N1-S2-O3 4°; N1-S2-C5-C6 -64°; C6-C7-C8-O9 61°; C7-C8-O9-H23 47°; N10-C11-C12-C13 -42°; hydrogen bond O9-H···N10 2.24 Å; hydrogen bond O14-H···O3 1.94 Å                                     1.27
4          H15-N1-S2-O3 2°; N1-S2-C5-C6 64°; C6-C7-C8-O9 175°; C7-C8-O9-H23 -45°; N10-C11-C12-C13 69°; hydrogen bond O9-H···N10 2.25 Å                                                                      1.84
5          H15-N1-S2-O3 112°; N1-S2-C5-C6 58°; C6-C7-C8-O9 -179°; C7-C8-O9-H23 -39°; N10-C11-C12-C13 144°; hydrogen bond N1-H···O14 1.99 Å; hydrogen bond O14-H···O3 1.94 Å                                 2.46

NS(=O)(=O)[C@@H]1C[C@@H](CO)N[C@H]1CCO

conformer  shape                                                                                                                                                             energy above the lowest (kcal/mol)
1          H15-N1-S2-O3 -1°; N1-S2-C5-C6 -62°; C6-C7-C8-O9 166°; C7-C8-O9-H23 -36°; N10-C11-C12-C13 -177°; hydrogen bond O9-H···N10 2.16 Å; hydrogen bond O14-H···O3 2.02 Å  0.00
2          H15-N1-S2-O3 31°; N1-S2-C5-C6 -174°; C6-C7-C8-O9 61°; C7-C8-O9-H23 40°; N10-C11-C12-C13 -174°; hydrogen bond N1-H···O14 2.21 Å; hydrogen bond O9-H···N10 2.22 Å   1.04
3          H15-N1-S2-O3 -7°; N1-S2-C5-C6 55°; C6-C7-C8-O9 61°; C7-C8-O9-H23 41°; N10-C11-C12-C13 -62°; hydrogen bond O9-H···N10 2.23 Å                                       1.08
4          H15-N1-S2-O3 -2°; N1-S2-C5-C6 56°; C6-C7-C8-O9 61°; C7-C8-O9-H23 37°; N10-C11-C12-C13 46°; hydrogen bond O9-H···N10 2.20 Å                                        2.56
5          H15-N1-S2-O3 -132°; N1-S2-C5-C6 177°; C6-C7-C8-O9 -69°; C7-C8-O9-H23 71°; N10-C11-C12-C13 54°; hydrogen bond O14-H···N10 1.98 Å                                   2.63

NS(=O)(=O)[C@@H]1C[C@H](CO)N[C@@H]1CCO

conformer  shape                                                                                                                                                                                               energy above the lowest (kcal/mol)
1          H15-N1-S2-O3 126°; N1-S2-C5-C6 173°; C6-C7-C8-O9 -55°; C7-C8-O9-H23 -75°; N10-C11-C12-C13 54°; hydrogen bond O9-H···O14 1.95 Å; hydrogen bond O14-H···N10 1.91 Å                                    0.00
2          H15-N1-S2-O3 121°; N1-S2-C5-C6 -52°; C6-C7-C8-O9 -52°; C7-C8-O9-H23 -41°; N10-C11-C12-C13 72°; hydrogen bond O9-H···O3 2.20 Å; hydrogen bond N10-H···O14 2.25 Å                                     1.71
3          H15-N1-S2-O3 -151°; N1-S2-C5-C6 56°; C6-C7-C8-O9 -175°; C7-C8-O9-H23 48°; N10-C11-C12-C13 143°; hydrogen bond N1-H···O14 1.99 Å; hydrogen bond O14-H···O4 1.94 Å                                    1.94
4          H15-N1-S2-O3 157°; N1-S2-C5-C6 -177°; C6-C7-C8-O9 -65°; C7-C8-O9-H23 -52°; N10-C11-C12-C13 143°; hydrogen bond N1-H···O14 1.96 Å; hydrogen bond O9-H···N10 2.30 Å; hydrogen bond O14-H···O4 2.01 Å  2.18
5          H15-N1-S2-O3 122°; N1-S2-C5-C6 -54°; C6-C7-C8-O9 -52°; C7-C8-O9-H23 -40°; N10-C11-C12-C13 58°; hydrogen bond O9-H···O3 2.25 Å                                                                       2.73

NS(=O)(=O)[C@@H]1C[C@H](CO)N[C@H]1CCO

conformer  shape                                                                                                                                                             energy above the lowest (kcal/mol)
1          H15-N1-S2-O3 -125°; N1-S2-C5-C6 -60°; C6-C7-C8-O9 179°; C7-C8-O9-H23 42°; N10-C11-C12-C13 -165°; hydrogen bond O14-H···O3 1.99 Å                                  0.00
2          H15-N1-S2-O3 10°; N1-S2-C5-C6 -67°; C6-C7-C8-O9 -70°; C7-C8-O9-H23 66°; N10-C11-C12-C13 55°; hydrogen bond O9-H···O3 1.94 Å; hydrogen bond O14-H···N10 1.97 Å     0.08
3          H15-N1-S2-O3 4°; N1-S2-C5-C6 62°; C6-C7-C8-O9 -174°; C7-C8-O9-H23 44°; N10-C11-C12-C13 79°; hydrogen bond O9-H···N10 2.24 Å; hydrogen bond N10-H···O14 2.15 Å     0.61
4          H15-N1-S2-O3 -130°; N1-S2-C5-C6 -60°; C6-C7-C8-O9 -67°; C7-C8-O9-H23 -52°; N10-C11-C12-C13 68°; hydrogen bond O9-H···N10 2.27 Å; hydrogen bond O14-H···O3 2.09 Å  1.09
5          H15-N1-S2-O3 5°; N1-S2-C5-C6 -61°; C6-C7-C8-O9 -65°; C7-C8-O9-H23 76°; N10-C11-C12-C13 -167°; hydrogen bond O14-H···O3 1.96 Å                                     1.21

NS(=O)(=O)[C@@H]1C[C@@H](COC(F)F)[C@H](C(F)(F)F)CO1

conformer  shape                                                                                                                                                    energy above the lowest (kcal/mol)
1          H20-N1-S2-O3 11°; N1-S2-C5-C6 -176°; C6-C7-C8-O9 -171°; C7-C8-O9-C10 -162°; C8-O9-C10-F11 -55°                                                           0.00
2          H20-N1-S2-O3 8°; N1-S2-C5-C6 -176°; C6-C7-C8-O9 -52°; C7-C8-O9-C10 -101°; C8-O9-C10-F11 56°                                                              0.36
3          H20-N1-S2-O3 -9°; N1-S2-C5-C6 -54°; C6-C7-C8-O9 -47°; C7-C8-O9-C10 -76°; C8-O9-C10-F11 -46°; S2 on C5 axial; C8 on C7 equatorial; C14 on C13 equatorial  1.05
4          H20-N1-S2-O3 9°; N1-S2-C5-C6 -174°; C6-C7-C8-O9 -54°; C7-C8-O9-C10 177°; C8-O9-C10-F11 70°; S2 on C5 axial; C8 on C7 equatorial; C14 on C13 equatorial   1.25
5          H20-N1-S2-O3 1°; N1-S2-C5-C6 -65°; C6-C7-C8-O9 -55°; C7-C8-O9-C10 -174°; C8-O9-C10-F11 174°; S2 on C5 axial; C8 on C7 equatorial; C14 on C13 equatorial  1.59

NS(=O)(=O)[C@@H]1C[C@H](COC(F)F)[C@@H](C(F)(F)F)CO1

conformer  shape                                                                                                                                                          energy above the lowest (kcal/mol)
1          H20-N1-S2-O3 143°; N1-S2-C5-C6 -175°; C6-C7-C8-O9 -61°; C7-C8-O9-C10 179°; C8-O9-C10-F11 -59°                                                                  0.00
2          H20-N1-S2-O3 -15°; N1-S2-C5-C6 65°; C6-C7-C8-O9 -68°; C7-C8-O9-C10 174°; C8-O9-C10-F11 -62°; S2 on C5 equatorial; C8 on C7 equatorial; C14 on C13 equatorial   0.15
3          H20-N1-S2-O3 -14°; N1-S2-C5-C6 64°; C6-C7-C8-O9 -67°; C7-C8-O9-C10 -168°; C8-O9-C10-F11 174°; S2 on C5 equatorial; C8 on C7 equatorial; C14 on C13 equatorial  1.11
4          H20-N1-S2-O3 -16°; N1-S2-C5-C6 63°; C6-C7-C8-O9 50°; C7-C8-O9-C10 102°; C8-O9-C10-F11 -56°; S2 on C5 equatorial; C8 on C7 equatorial; C14 on C13 equatorial    1.18
5          H20-N1-S2-O3 -129°; N1-S2-C5-C6 -64°; C6-C7-C8-O9 -67°; C7-C8-O9-C10 177°; C8-O9-C10-F11 57°; S2 on C5 equatorial; C8 on C7 equatorial; C14 on C13 equatorial  1.67